# Computed heats of reaction (isolated molecules, 298.15 K, ±0.7 kcal/mol)

reaction	type	reaction enthalpy (kcal/mol)
CC(C)C1CCCC(Br)N1 → CC(C)C1CCC=CN1 + Br	loss of hydrogen bromide	19.2
CC(C)C1CCCC(Br)N1 + Cl → CC(C)C1CCCC(Cl)N1 + Br	exchange of bromine for chlorine	2.7
CC(C)C1CCCC(Br)N1 + ClCl → CC(C)C1(Cl)CCCC(Br)N1 + Cl	chlorination of a saturated carbon	-31.3
CC(C)C1CCCC(Br)N1 + C → CC1CCCC(Br)N1 + CCC	exchange of groups with methane	2.9
CC(C)C1CCCC(Br)N1 + C → CC + CCC1CCCC(Br)N1	exchange of groups with methane	3.3
CC(C)C1CCCC(Br)N1 + N → CC(C)C1CCCC(N)N1 + Br	exchange of bromine for amino	7.7
CC(C)C1CCCC(Br)N1 + ClCl → CC(C)C1CCC(Cl)C(Br)N1 + Cl	chlorination of a saturated carbon	-30.1
CC(C)C1CCCC(C(=O)O)N1 + CN → CNC(=O)C1CCCC(C(C)C)N1 + O	condensation of the acid with methylamine	-8.6
CC(C)C1CCCC(C(=O)O)N1 → CC(C)C1CCCCN1 + O=C=O	loss of carbon dioxide	-4.6
CC(C)C1CCCC(C(=O)O)N1 + CO → COC(=O)C1CCCC(C(C)C)N1 + O	esterification with methanol	-4.6
CC(C)C1CCCC(C(=O)O)N1 + ClCl → CC(C)C1CC(Cl)CC(C(=O)O)N1 + Cl	chlorination of a saturated carbon	-31.3
CC(C)C1CCCC(C(=O)O)N1 + C → CC1CCCC(C(C)C)N1 + O=CO	exchange of groups with methane	7.9
CC(C)C1CCCC(C(=O)O)N1 + C → CC1CCCC(C(=O)O)N1 + CCC	exchange of groups with methane	3.1
CC(C)C1CCCC(C(=O)O)N1 + ClCl → CC(C)C1CCC(Cl)C(C(=O)O)N1 + Cl	chlorination of a saturated carbon	-30.3